# Bond strengths (computed, isolated molecules, 298.15 K, some bonds left out, machine-learned potential, ±2 kJ/mol)

## CN(CO)N=O

bond	radicals formed	bond dissociation enthalpy (kJ/mol)
C-N	[CH3] + O=N[N]CO	298.9
C-N	C[N]N=O + [CH2]O	292.4
C-O	[CH2]N(C)N=O + [OH]	364.5
N-N	C[N]CO + [N]=O	192.7
C-H	[CH2]N(CO)N=O + [H]	382.2
C-H	CN([CH]O)N=O + [H]	394.2
O-H	CN(C[O])N=O + [H]	447.7

## c1cc2nscc2nn1

bond	radicals formed	bond dissociation enthalpy (kJ/mol)
C-H	[c]1cc2nscc2nn1 + [H]	465.7
C-H	[c]1cnnc2csnc12 + [H]	471.9
C-H	[c]1snc2ccnnc12 + [H]	498.3

## c1ncc(C2CO2)o1

bond	radicals formed	bond dissociation enthalpy (kJ/mol)
C-C	[c]1cnco1 + [CH]1CO1	491.7
C-H	[c]1ncc(C2CO2)o1 + [H]	497.8
C-H	[c]1ncoc1C1CO1 + [H]	498.7
C-H	c1ncc([C]2CO2)o1 + [H]	408.4
C-H	[CH]1OC1c1cnco1 + [H]	433.3

## CCNc1nnc[nH]1

bond	radicals formed	bond dissociation enthalpy (kJ/mol)
C-C	[CH3] + [CH2]Nc1nnc[nH]1	347.6
C-N	[CH2]C + [NH]c1nnc[nH]1	294.8
C-N	CC[NH] + [c]1nnc[nH]1	454.1
C-H	[CH2]CNc1nnc[nH]1 + [H]	426.3
C-H	C[CH]Nc1nnc[nH]1 + [H]	386.3
N-H	CC[N]c1nnc[nH]1 + [H]	359.9
C-H	CCNc1nn[c][nH]1 + [H]	492.4
N-H	CCNC1=NN=C[N]1 + [H]	346.2

## C=CC1CNCC1Br

bond	radicals formed	bond dissociation enthalpy (kJ/mol)
C-C	[CH]=C + BrC1[CH]CNC1	395.7
C-Br	C=CC1[CH]CNC1 + [Br]	291.3
C-H	[CH]=CC1CNCC1Br + [H]	465.3
C-H	C=[C]C1CNCC1Br + [H]	455.3
C-H	C=C[C]1CNCC1Br + [H]	336.2
C-H	C=CC1[CH]NCC1Br + [H]	382.6
N-H	C=CC1C[N]CC1Br + [H]	387.3
C-H	C=CC1CNC[C]1Br + [H]	407.5

## C=C(CO)n1ccnc1

bond	radicals formed	bond dissociation enthalpy (kJ/mol)
C-C	C=[C]n1ccnc1 + [CH2]O	404.6
C-O	[CH2]C(=C)n1ccnc1 + [OH]	336.7
C-N	C=[C]CO + C1=CN=C[N]1	389.0
C-H	[CH]=C(CO)n1ccnc1 + [H]	473.5
C-H	C=C([CH]O)n1ccnc1 + [H]	346.6
O-H	C=C(C[O])n1ccnc1 + [H]	446.6
C-H	C=C(CO)n1[c]cnc1 + [H]	499.9
C-H	C=C(CO)n1c[c]nc1 + [H]	491.0
C-H	C=C(CO)n1[c]ncc1 + [H]	486.7

## C=CCC(C=C)N=C=O

bond	radicals formed	bond dissociation enthalpy (kJ/mol)
C-C	[CH]=C + [CH2]C(C=C)N=C=O	430.8
C-C	[CH2]C=C + C=C[CH]N=C=O	239.2
C-C	C=CC[CH]N=C=O + [CH]=C	391.2
C-N	C=C[CH]CC=C + [N]=C=O	330.0
C-H	[CH]=CCC(C=C)N=C=O + [H]	468.2
C-H	C=[C]CC(C=C)N=C=O + [H]	452.6
C-H	C=C[CH]C(C=C)N=C=O + [H]	367.6
C-H	C=CC[C](C=C)N=C=O + [H]	331.9
C-H	C=[C]C(CC=C)N=C=O + [H]	461.2
C-H	[CH]=CC(CC=C)N=C=O + [H]	469.8

## CNC(=O)CS(C)(=O)=O

bond	radicals formed	bond dissociation enthalpy (kJ/mol)
C-N	[CH3] + CS(=O)(=O)CC([NH])=O	409.3
C-N	C[NH] + CS(=O)(=O)C[C]=O	425.8
C-C	CN[C]=O + [CH2]S(C)(=O)=O	382.9
C-S	[CH2]C(=O)NC + C[S](=O)=O	290.6
C-S	CNC(=O)C[S](=O)=O + [CH3]	310.1
C-H	[CH2]NC(=O)CS(C)(=O)=O + [H]	391.9
N-H	C[N]C(=O)CS(C)(=O)=O + [H]	455.7
C-H	CNC(=O)[CH]S(C)(=O)=O + [H]	418.0
C-H	[CH2]S(=O)(=O)CC(=O)NC + [H]	438.4